**Calculated conformers (isolated molecules, atoms numbered as in the SMILES, hydrogens last, ±0.004 eV)**

**O=C(O[C@H](F)C#C[C@H]1c2nn[nH]c2CC[C@@H]1CCO)c1ccns1**

conformer: shape | relative energy (eV)
1: O1-C2-O3-C4 1°; C2-O3-C4-F5 -165°; C15-C16-C17-C18 81°; C16-C17-C18-O19 59°; C17-C18-O19-H37 61°; hydrogen bond O19-H···O1 2.04 Å | 0.000
2: O1-C2-O3-C4 -3°; C2-O3-C4-F5 -85°; C15-C16-C17-C18 177°; C16-C17-C18-O19 -58°; C17-C18-O19-H37 91° | 0.033
3: O1-C2-O3-C4 0°; C2-O3-C4-F5 -158°; C15-C16-C17-C18 174°; C16-C17-C18-O19 -60°; C17-C18-O19-H37 155°; hydrogen bond O19-H···O1 2.00 Å | 0.037
4: O1-C2-O3-C4 -3°; C2-O3-C4-F5 -85°; C15-C16-C17-C18 -59°; C16-C17-C18-O19 -66°; C17-C18-O19-H37 -59° | 0.098
5: O1-C2-O3-C4 0°; C2-O3-C4-F5 -84°; C15-C16-C17-C18 74°; C16-C17-C18-O19 -178°; C17-C18-O19-H37 -62° | 0.120

**O=C(O[C@H](F)C#C[C@@H]1c2nn[nH]c2CC[C@H]1CCO)c1ccns1**

1: O1-C2-O3-C4 -2°; C2-O3-C4-F5 -84°; C15-C16-C17-C18 -177°; C16-C17-C18-O19 59°; C17-C18-O19-H37 -94° | 0.000
2: O1-C2-O3-C4 -1°; C2-O3-C4-F5 -83°; C15-C16-C17-C18 -175°; C16-C17-C18-O19 59°; C17-C18-O19-H37 -133° | 0.003
3: O1-C2-O3-C4 -3°; C2-O3-C4-F5 -83°; C15-C16-C17-C18 81°; C16-C17-C18-O19 -57°; C17-C18-O19-H37 -176° | 0.019
4: O1-C2-O3-C4 -1°; C2-O3-C4-F5 -84°; C15-C16-C17-C18 81°; C16-C17-C18-O19 -57°; C17-C18-O19-H37 -177° | 0.031
5: O1-C2-O3-C4 -2°; C2-O3-C4-F5 -84°; C15-C16-C17-C18 -55°; C16-C17-C18-O19 -53°; C17-C18-O19-H37 -67° | 0.032

**O=C(O[C@H](F)C#C[C@@H]1c2nn[nH]c2CC[C@@H]1CCO)c1ccns1**

1: O1-C2-O3-C4 -2°; C2-O3-C4-F5 -84°; C15-C16-C17-C18 -177°; C16-C17-C18-O19 -53°; C17-C18-O19-H37 -69° | 0.000
2: O1-C2-O3-C4 -2°; C2-O3-C4-F5 -84°; C15-C16-C17-C18 -177°; C16-C17-C18-O19 -53°; C17-C18-O19-H37 -69° | 0.003
3: O1-C2-O3-C4 -1°; C2-O3-C4-F5 -85°; C15-C16-C17-C18 172°; C16-C17-C18-O19 66°; C17-C18-O19-H37 56° | 0.007
4: O1-C2-O3-C4 -3°; C2-O3-C4-F5 -83°; C15-C16-C17-C18 -180°; C16-C17-C18-O19 -61°; C17-C18-O19-H37 77° | 0.043
5: O1-C2-O3-C4 3°; C2-O3-C4-F5 -163°; C15-C16-C17-C18 75°; C16-C17-C18-O19 60°; C17-C18-O19-H37 68° | 0.052

**CC(=O)C=C=CCC(C)C**

1: C1-C2-C4-C5 -1°; C5-C6-C7-C8 -110°; C6-C7-C8-C9 -59° | 0.000
2: C1-C2-C4-C5 -1°; C5-C6-C7-C8 -117°; C6-C7-C8-C9 64° | 0.001
3: C1-C2-C4-C5 0°; C5-C6-C7-C8 -111°; C6-C7-C8-C9 -61° | 0.005
4: C1-C2-C4-C5 -1°; C5-C6-C7-C8 114°; C6-C7-C8-C9 61° | 0.013

**COC(=O)CSCCF**

1: C1-O2-C3-O4 2°; O2-C3-C5-S6 97°; C3-C5-S6-C7 74°; C5-S6-C7-C8 85°; S6-C7-C8-F9 -66° | 0.000
2: C1-O2-C3-O4 -2°; O2-C3-C5-S6 -93°; C3-C5-S6-C7 -69°; C5-S6-C7-C8 -79°; S6-C7-C8-F9 -178° | 0.010
3: C1-O2-C3-O4 1°; O2-C3-C5-S6 -171°; C3-C5-S6-C7 -66°; C5-S6-C7-C8 -76°; S6-C7-C8-F9 68° | 0.024
4: C1-O2-C3-O4 -2°; O2-C3-C5-S6 -92°; C3-C5-S6-C7 -68°; C5-S6-C7-C8 99°; S6-C7-C8-F9 175° | 0.027
5: C1-O2-C3-O4 -2°; O2-C3-C5-S6 -94°; C3-C5-S6-C7 -66°; C5-S6-C7-C8 103°; S6-C7-C8-F9 65° | 0.040

**C#Cc1cccc(C(=O)CN(C)C)c1**

1: C6-C7-C8-O9 -3°; C7-C8-C10-N11 -59°; C8-C10-N11-C12 -63° | 0.000
2: C6-C7-C8-O9 -178°; C7-C8-C10-N11 62°; C8-C10-N11-C12 62° | 0.010
3: C6-C7-C8-O9 0°; C7-C8-C10-N11 180°; C8-C10-N11-C12 65° | 0.047
4: C6-C7-C8-O9 -180°; C7-C8-C10-N11 180°; C8-C10-N11-C12 66° | 0.057